Reaction enthalpies from bond strengths (calculated, isolated molecules, 298.15 K, bond dissociation enthalpies in kJ/mol, from a machine-learned potential, ±2 kJ/mol):

COc1cnccc1NC(C)=O + C -> CC(C)=O + COc1cnccc1N: ΔH 52 kJ/mol
  broken: C-N in COc1cnccc1NC(C)=O 357, C-H in C 438
  formed: C-C in CC(C)=O 352, N-H in COc1cnccc1N 391

COc1cnccc1O + Cl -> COc1cncc(Cl)c1O + [H][H]: ΔH 72 kJ/mol
  broken: C-H in COc1cnccc1O 481, Cl-H in Cl 431
  formed: C-Cl in COc1cncc(Cl)c1O 405, H-H in [H][H] 435

COc1cnccc1S(C)(=O)=O + Br -> CBr + CS(=O)(=O)c1ccncc1O: ΔH -45 kJ/mol
  broken: C-O in COc1cnccc1S(C)(=O)=O 277, Br-H in Br 365
  formed: C-Br in CBr 294, O-H in CS(=O)(=O)c1ccncc1O 393

CS(=O)(=O)c1ccncc1-c1ccccc1 + N -> CS(N)(=O)=O + c1ccc(-c2cccnc2)cc1: ΔH -20 kJ/mol
  broken: S-C in CS(=O)(=O)c1ccncc1-c1ccccc1 328, N-H in N 449
  formed: S-N in CS(N)(=O)=O 328, C-H in c1ccc(-c2cccnc2)cc1 469

CS(=O)(=O)c1ccncc1C#N + C -> CS(C)(=O)=O + N#Cc1cccnc1: ΔH -13 kJ/mol
  broken: S-C in CS(=O)(=O)c1ccncc1C#N 328, C-H in C 438
  formed: S-C in CS(C)(=O)=O 302, C-H in N#Cc1cccnc1 477